Computed geometry (gas phase, Å, at the energy minimum)

25
C11H11NOS
H 0.341 0.026 -3.569
C 1.280 0.943 2.468
H 0.486 0.067 4.285
H -0.925 -1.481 2.521
C 0.515 0.098 3.211
S 2.457 2.132 2.911
C -1.042 -1.469 -2.890
C 0.292 -0.077 -1.431
H 1.032 0.701 -1.308
H -0.808 -1.629 -4.900
C 1.581 3.641 2.427
C -1.596 -2.079 -1.761
C -0.259 -0.684 -0.301
N -1.475 -1.816 -4.170
C -0.219 -0.704 2.288
H -2.338 -2.858 -1.885
C -0.094 -0.461 -2.706
C -1.210 -1.691 -0.490
O 1.063 0.712 1.135
H -1.849 -2.747 -4.244
H -1.653 -2.180 0.367
H 2.267 4.466 2.602
C 0.141 -0.286 1.039
H 1.325 3.604 1.372
H 0.688 3.772 3.031

Structure: CSc1ccc(-c2ccc(N)cc2)o1

24
C8H14ClN
N -1.460 -0.364 -0.107
Cl -1.837 -4.335 -0.364
C 0.092 1.421 0.459
C -1.116 -2.766 -0.234
C 1.544 1.880 0.436
H -1.505 1.195 1.922
H 1.957 1.890 -0.571
H 2.160 1.214 1.043
H 0.443 -0.686 0.628
H -0.488 2.074 -0.206
H 1.985 -1.108 -2.703
H -0.424 2.563 2.220
H 0.156 0.430 -2.227
C -1.877 -1.668 -0.302
C -0.472 1.532 1.871
H -2.045 0.322 -0.557
C -0.049 -0.009 -0.079
H 2.019 -1.634 -0.934
H -0.050 -2.780 -0.092
H 0.116 0.919 2.556
H -2.939 -1.777 -0.472
H 1.628 2.883 0.852
C 0.583 -0.177 -1.433
C 1.579 -1.016 -1.706

Structure: C=C[C@H](N/C=C/Cl)C(C)C

18
C10H7N
N 0.681 2.579 -2.144
H 2.140 1.722 -3.308
C -0.512 -1.553 0.688
C -0.912 -1.521 4.203
C 0.340 -1.254 -0.261
H -1.072 1.046 0.293
C -0.193 2.365 -1.153
C 1.357 0.283 -1.921
C -1.108 -1.662 3.021
C -0.349 1.151 -0.504
H -0.799 3.215 -0.866
H 1.998 -0.517 -2.264
H -2.360 -2.215 1.355
H 1.021 -2.022 -0.610
H -0.728 -1.392 5.241
C 0.442 0.070 -0.893
C -1.383 -1.835 1.631
C 1.436 1.541 -2.507

Structure: C#CC=C=Cc1ccncc1